**Bonds broken and formed (computed, isolated molecules, 298.15 K, bond dissociation enthalpies in kcal/mol, ±0.5 kcal/mol)**

NCN1CCOC(C=O)C1 + Cl -> NCl + CN1CCOC(C=O)C1: ΔH 29.5 kcal/mol
  broken: N-C in NCN1CCOC(C=O)C1 81.4, Cl-H in Cl 103.0
  formed: N-Cl in NCl 61.3, C-H in CN1CCOC(C=O)C1 93.6

ClCBr + N -> NBr + CCl: ΔH 20.6 kcal/mol
  broken: Br-C in ClCBr 64.6, N-H in N 107.2
  formed: Br-N in NBr 52.1, C-H in CCl 99.1

N#CC1CC=CCC1 + CCl -> C + N#CC1CCC=CC1Cl: ΔH -5.2 kcal/mol
  broken: H-C in N#CC1CC=CCC1 85.5, C-Cl in CCl 83.6
  formed: H-C in C 104.7, C-Cl in N#CC1CCC=CC1Cl 69.6